**Calculated tautomers (gas phase, 298.15 K, from a machine-learned potential, ±0.5 kcal/mol)**

| tautomer A | tautomer B | ΔH (A to B) (kcal/mol) | ΔG (A to B) (kcal/mol) |
| --- | --- | --- | --- |
| NC(=O)COC(=O)C(O)C1CC1 | N=C(O)COC(O)=C(O)C1CC1 | 39.0 | 39.4 |
| NC(=O)COC(=O)C(O)C1CC1 | NC(=O)COC(O)=C(O)C1CC1 | 25.8 | 26.3 |
| NC(=O)COC(=O)C(O)C1CC1 | N=C(O)COC(O)C(=O)C1CC1 | 21.3 | 21.6 |
| NC(=O)COC(=O)C(O)C1CC1 | NC(O)=COC(=O)C(O)C1CC1 | 24.8 | 24.7 |
| CC(=O)NCOc1cccc(F)c1 | CC(O)=NCOc1cccc(F)c1 | 12.0 | 12.8 |
| CC(=O)NCOc1cccc(F)c1 | C=C(O)NCOc1cccc(F)c1 | 25.8 | 26.6 |
| Nc1ccc(C=O)cn1 | N=C1C=CC(C=O)C=N1 | 33.5 | 32.8 |
| Nc1ccc(C=O)cn1 | N=C1C=CC(=CO)C=N1 | 27.9 | 27.9 |
| Nc1ccc(C=O)cn1 | N=c1ccc(C=O)c[nH]1 | 11.1 | 11.3 |
| C=C(C=Cc1ccc(F)cc1)C(N)=O | C=C(C=Cc1ccc(F)cc1)C(=N)O | 11.6 | 12.1 |
| CC(=O)OCC(C)CS | C=C(O)OCC(C)CS | 25.8 | 26.3 |
| C=CC(NC=CF)OC(C)=O | C=CC(NC=CF)OC(=C)O | 28.1 | 28.7 |